Proton affinities, calculated (isolated molecules, 298.15 K, from a machine-learned potential, ±1.8 kJ/mol)

C=Cc1cncs1:

ion formed: atom; proton affinity (kJ/mol)
C=Cc1c[nH+]cs1: N; 912.1

CC(=O)Oc1cncs1:

CC(=O)Oc1c[nH+]cs1: N; 917.2
CC(=[OH+])Oc1cncs1: O; 792.5

CCc1cncs1:

CCc1c[nH+]cs1: N; 923.2